**Computed heats of reaction (gas phase, 298.15 K, ±0.6 kcal/mol)**

reaction: type; reaction enthalpy (kcal/mol); ΔG (kcal/mol)
- O=C(CO)OCBr = O=CC(=O)OCBr + hydrogen ([H][H]): loss of hydrogen from the alcohol; 26.5; 17.9
- O=C(CO)OCBr + ammonia (N) = NCOC(=O)CO + hydrogen bromide (Br): exchange of bromine for amino; -3.4; -2.8
- O=C(CO)OCBr + hydrogen chloride (Cl) = O=C(CO)OCCl + hydrogen bromide (Br): exchange of bromine for chlorine; 1.4; 1.3
- O=C(CO)OCBr + methane (C) = ethanol (CCO) + O=COCBr: exchange of groups with methane; 11.2; 9.1
- O=C(CO)OCC(F)F + water (O) = O=C(O)CO + OCC(F)F: hydrolysis of the C(=O)-O bond; 1.6; 0.4
- O=C(CO)OCC(F)F + methane (C) = CCOC(=O)CO + FCF: exchange of groups with methane; 4.7; 2.9
- O=C(CO)OCC(F)F + methane (C) = ethanol (CCO) + O=COCC(F)F: exchange of groups with methane; 9.2; 7.3
- O=C(CO)OCC(F)F + chlorine (ClCl) = O=C(CO)OCC(F)(F)Cl + hydrogen chloride (Cl): chlorination of a saturated carbon; -28.8; -28.0
- O=C(CO)OCC1CC1 + methane (C) = CC(=O)OCC1CC1 + methanol (CO): exchange of groups with methane; 5.5; 3.1
- O=C(CO)OCC1CC1 + chlorine (ClCl) = O=C(OCC1CC1)C(O)Cl + hydrogen chloride (Cl): chlorination of a saturated carbon; -30.3; -29.2
- O=C(CO)OCC1CC1 + water (O) = O=C(O)CO + hydroxymethylcyclopropane (OCC1CC1): hydrolysis of the C(=O)-O bond; 4.6; 3.3
- O=C(CO)OCC1CC1 + hydrogen ([H][H]) = CCCCOC(=O)CO: opening of the three-membered ring with hydrogen; -35.9; -28.4